Heats of reaction (computed, isolated molecules, 298.15 K, ±0.6 kcal/mol):

reaction: type; reaction enthalpy (kcal/mol); Gibbs energy of reaction (kcal/mol)
COC(=O)C=C=CBr + Br (hydrogen bromide) = COC(=O)CC(Br)=CBr: addition of hydrogen bromide to the C=C bond; -27.4; -16.1
COC(=O)C=C=CC#N + O (water) = CO (methanol) + N#CC=C=CC(=O)O: hydrolysis of the C(=O)-O bond; 5.9; 4.7
COCC=C=CC1CO1 + ClCl (chlorine) = COCC=C=CC1OC1Cl + Cl (hydrogen chloride): chlorination of a saturated carbon; -30.1; -29.4